# Calculated conformers (isolated molecules, atoms numbered as in the SMILES, hydrogens last, from a machine-learned potential, ±0.4 kJ/mol)

## CC[C@H]1C[C@@]1(F)O[C@@H]1OCS[C@H](S)[C@@H]1C(F)F

{"conformer": "1", "shape": "C1-C2-C3-C4 -150°; C4-C5-O7-C8 -60°; C5-O7-C8-O9 -66°; S11-C12-S13-H30 75°; C12-C14-C15-F16 60°; O7 on C8 axial; S13 on C12 axial; C15 on C14 equatorial", "relative_energy_kj_per_mol": 0.0}
{"conformer": "2", "shape": "C1-C2-C3-C4 -148°; C4-C5-O7-C8 -61°; C5-O7-C8-O9 -66°; S11-C12-S13-H30 169°; C12-C14-C15-F16 55°; O7 on C8 axial; S13 on C12 axial; C15 on C14 equatorial", "relative_energy_kj_per_mol": 9.1}
{"conformer": "3", "shape": "C1-C2-C3-C4 -170°; C4-C5-O7-C8 155°; C5-O7-C8-O9 -101°; S11-C12-S13-H30 75°; C12-C14-C15-F16 53°; O7 on C8 axial; S13 on C12 axial; C15 on C14 equatorial", "relative_energy_kj_per_mol": 9.4}
{"conformer": "4", "shape": "C1-C2-C3-C4 -6°; C4-C5-O7-C8 160°; C5-O7-C8-O9 -94°; S11-C12-S13-H30 -81°; C12-C14-C15-F16 53°; O7 on C8 axial; S13 on C12 axial; C15 on C14 equatorial", "relative_energy_kj_per_mol": 20.9}
{"conformer": "5", "shape": "C1-C2-C3-C4 79°; C4-C5-O7-C8 -75°; C5-O7-C8-O9 -88°; S11-C12-S13-H30 67°; C12-C14-C15-F16 163°; O7 on C8 axial; S13 on C12 axial; C15 on C14 equatorial", "relative_energy_kj_per_mol": 23.6}

## CC[C@H]1C[C@H]1[C@](C)(OCc1cc(/C=N\O)ccn1)c1cncnc1

{"conformer": "1", "shape": "C1-C2-C3-C4 86°; C4-C5-C6-C7 147°; C5-C6-O8-C9 179°; C6-O8-C9-C10 -92°; O8-C9-C10-C11 -47°", "relative_energy_kj_per_mol": 0.0}
{"conformer": "2", "shape": "C1-C2-C3-C4 87°; C4-C5-C6-C7 149°; C5-C6-O8-C9 -180°; C6-O8-C9-C10 -91°; O8-C9-C10-C11 -42°", "relative_energy_kj_per_mol": 0.1}
{"conformer": "3", "shape": "C1-C2-C3-C4 89°; C4-C5-C6-C7 149°; C5-C6-O8-C9 180°; C6-O8-C9-C10 -91°; O8-C9-C10-C11 -41°", "relative_energy_kj_per_mol": 1.4}
{"conformer": "4", "shape": "C1-C2-C3-C4 82°; C4-C5-C6-C7 144°; C5-C6-O8-C9 170°; C6-O8-C9-C10 78°; O8-C9-C10-C11 -104°", "relative_energy_kj_per_mol": 3.4}
{"conformer": "5", "shape": "C1-C2-C3-C4 -172°; C4-C5-C6-C7 147°; C5-C6-O8-C9 171°; C6-O8-C9-C10 78°; O8-C9-C10-C11 -104°", "relative_energy_kj_per_mol": 6.8}

## CC[C@H]1C[C@H]1[C@@](C)(OCc1cc(/C=N/O)ccn1)c1cncnc1

{"conformer": "1", "shape": "C1-C2-C3-C4 78°; C4-C5-C6-C7 -92°; C5-C6-O8-C9 -169°; C6-O8-C9-C10 -166°; O8-C9-C10-C11 -5°", "relative_energy_kj_per_mol": 0.0}
{"conformer": "2", "shape": "C1-C2-C3-C4 82°; C4-C5-C6-C7 -87°; C5-C6-O8-C9 -173°; C6-O8-C9-C10 98°; O8-C9-C10-C11 28°", "relative_energy_kj_per_mol": 2.6}
{"conformer": "3", "shape": "C1-C2-C3-C4 -152°; C4-C5-C6-C7 40°; C5-C6-O8-C9 57°; C6-O8-C9-C10 -95°; O8-C9-C10-C11 -55°", "relative_energy_kj_per_mol": 5.7}
{"conformer": "4", "shape": "C1-C2-C3-C4 -151°; C4-C5-C6-C7 40°; C5-C6-O8-C9 -180°; C6-O8-C9-C10 -169°; O8-C9-C10-C11 -3°", "relative_energy_kj_per_mol": 7.8}
{"conformer": "5", "shape": "C1-C2-C3-C4 81°; C4-C5-C6-C7 -79°; C5-C6-O8-C9 -173°; C6-O8-C9-C10 92°; O8-C9-C10-C11 -137°", "relative_energy_kj_per_mol": 12.0}

## CC[C@H]1C[C@@H]1[C@](C)(OCc1cc(/C=N/O)ccn1)c1cncnc1

{"conformer": "1", "shape": "C1-C2-C3-C4 -152°; C4-C5-C6-C7 82°; C5-C6-O8-C9 175°; C6-O8-C9-C10 165°; O8-C9-C10-C11 -2°", "relative_energy_kj_per_mol": 0.0}
{"conformer": "2", "shape": "C1-C2-C3-C4 -151°; C4-C5-C6-C7 79°; C5-C6-O8-C9 172°; C6-O8-C9-C10 164°; O8-C9-C10-C11 -75°", "relative_energy_kj_per_mol": 5.0}
{"conformer": "3", "shape": "C1-C2-C3-C4 -166°; C4-C5-C6-C7 -32°; C5-C6-O8-C9 -42°; C6-O8-C9-C10 -67°; O8-C9-C10-C11 -72°", "relative_energy_kj_per_mol": 7.3}
{"conformer": "4", "shape": "C1-C2-C3-C4 -153°; C4-C5-C6-C7 -44°; C5-C6-O8-C9 179°; C6-O8-C9-C10 168°; O8-C9-C10-C11 2°", "relative_energy_kj_per_mol": 7.5}
{"conformer": "5", "shape": "C1-C2-C3-C4 -152°; C4-C5-C6-C7 -156°; C5-C6-O8-C9 163°; C6-O8-C9-C10 75°; O8-C9-C10-C11 -104°", "relative_energy_kj_per_mol": 12.2}